**Reaction thermochemistry, computed (gas phase, 298.15 K, ±0.7 kcal/mol)**

reaction,heat of reaction (kcal/mol)
c1nnc2nsnc2n1 + O[N+](=O)[O-] -> O=[N+]([O-])c1nnc2nsnc2n1 + O,-19.1
c1nnc2nsnc2n1 + ClCl -> Clc1nnc2nsnc2n1 + Cl,-27.7
c1nnc2ocnc2n1 + ClCl -> Clc1nc2ncnnc2o1 + Cl,-25.9
c1nnc2ocnc2n1 + ClCl -> Clc1nnc2ocnc2n1 + Cl,-26.9
c1nnc2ocnc2n1 + O[N+](=O)[O-] -> O=[N+]([O-])c1nnc2ocnc2n1 + O,-19.6
c1nnc2ocnc2n1 + O[N+](=O)[O-] -> O=[N+]([O-])c1nc2ncnnc2o1 + O,-14.5
c1nnc2oncc2n1 + O[N+](=O)[O-] -> O=[N+]([O-])c1nnc2oncc2n1 + O,-19.4
c1nnc2oncc2n1 + ClCl -> Clc1nnc2oncc2n1 + Cl,-26.7
c1nnc2oncc2n1 + ClCl -> Clc1noc2nncnc12 + Cl,-24.5
c1nnc2oncc2n1 + O[N+](=O)[O-] -> O=[N+]([O-])c1noc2nncnc12 + O,-15.0